**Geometry and vibrations, calculated (gas phase, Å, at the energy minimum)**

O=C(O)CCC(=O)CCl, C5H7ClO3

16
O=C(O)CCC(=O)CCl C5H7ClO3
C 1.6248 -0.7411 0.3969
H -0.2678 1.9551 -0.5633
H 2.9728 -1.9945 0.6942
C -1.0748 0.0004 -0.6287
O -0.8516 -0.6410 -1.6288
H 1.5079 0.3607 -1.3977
O 0.8346 -1.3304 1.0903
H 2.0680 1.2858 -0.0166
H -2.1480 -0.7638 1.0408
Cl -3.1145 1.3345 0.5998
H -3.0683 -0.7606 -0.4907
O 2.8823 -1.1714 0.1981
C -2.3669 -0.2133 0.1280
C 1.3411 0.5400 -0.3363
C -0.0801 0.9974 -0.0749
H -0.2593 1.1421 0.9889

Frequencies (harmonic, cm-1): 25, 57, 61, 94, 164, 232, 288, 374, 469, 486, 509, 613, 640, 680, 731, 800, 828, 887, 972, 1006, 1061, 1139, 1175, 1211, 1226, 1256, 1286, 1325, 1404, 1432, 1459, 1464, 1468, 1778, 1808, 3064, 3078, 3090, 3116, 3127, 3177, 3772
Zero-point energy: 316.0 kJ/mol
Entropy at 298.15 K (vibrations below 60 cm^-1 counted as 60): 415.6 J/(mol K)
Rotational constants (GHz): 3.091, 0.648, 0.637

CNCn1c(C(N)=O)nnc1[C@@H](O)B(O)O, C6H12BN5O4

28
CNCn1c(C(N)=O)nnc1[C@@H](O)B(O)O C6H12BN5O4
H -2.2689 1.2275 2.2349
H 0.9478 3.3609 -1.2235
C -0.9109 -1.7172 -0.6335
H 1.6697 0.1980 -1.3763
N -2.3139 -0.0982 -0.9331
H 2.8570 1.2968 -0.6933
N -0.4841 -0.6829 0.1431
H 0.3135 -0.4485 2.0458
C 0.6740 -0.5741 1.0279
B -0.0529 2.5221 0.2029
H -0.5641 -4.7851 -1.7637
C -1.3934 0.3066 -0.0853
O 0.7342 -3.3646 -0.1305
H -1.7363 -3.5211 -2.0850
H 0.0509 3.1801 2.0025
H 1.2241 -1.5089 0.9331
N 1.4222 0.6040 0.6528
C -1.3436 1.6491 0.5513
O -1.3977 1.5450 1.9882
C 2.2883 0.3907 -0.5018
O 0.4669 3.3555 1.1540
H 2.9777 -0.4471 -0.3641
N -0.9086 -3.8547 -1.6226
C -0.2673 -3.0509 -0.7540
O 0.2849 2.6775 -1.1089
H -2.2196 2.1875 0.1770
H 1.9505 0.9363 1.4470
N -2.0005 -1.3841 -1.2851

Frequencies (harmonic, cm-1): 38, 41, 60, 80, 101, 132, 152, 162, 184, 222, 229, 250, 272, 309, 337, 351, 362, 371, 409, 440, 457, 468, 535, 567, 589, 606, 614, 671, 683, 709, 750, 778, 794, 847, 868, 948, 1000, 1008, 1041, 1058, 1079, 1100, 1110, 1147, 1177, 1179, 1208, 1256, 1266, 1312, 1333, 1370, 1400, 1420, 1433, 1447, 1462, 1485, 1502, 1504, 1512, 1521, 1536, 1558, 1619, 1757, 3014, 3038, 3078, 3104, 3139, 3141, 3556, 3587, 3740, 3829, 3832, 3866
Zero-point energy: 574.9 kJ/mol
Entropy at 298.15 K (vibrations below 60 cm^-1 counted as 60): 533.2 J/(mol K)
Rotational constants (GHz): 0.961, 0.379, 0.332

CC[C@@]1(F)CCN[C@@H]1C(=O)N(C)c1cccnc1, C13H18FN3O

36
CC[C@@]1(F)CCN[C@@H]1C(=O)N(C)c1cccnc1 C13H18FN3O
C -0.8011 0.9109 0.6355
C -0.8591 -0.1271 -1.7497
H -0.2916 3.5630 0.3633
H -0.3686 2.8806 -1.9901
H -2.9753 0.3388 -1.9935
N 1.2314 -0.1418 1.6547
C -2.3375 -0.4857 -1.6807
H 2.2500 0.5555 3.3308
C -1.0383 2.3866 -1.2901
O 0.6827 1.9734 2.1896
H -2.0020 2.2289 -1.7704
F 0.9573 1.1462 -0.9903
C -0.4449 1.0422 -0.8737
C 1.0909 -1.3007 0.8501
H 0.5751 -4.4733 -1.1757
H -0.5845 0.1321 -2.7747
C 1.8564 -2.7727 -0.8644
H -2.5400 -1.3311 -2.3356
C 0.0352 -2.1859 1.0579
C 0.7456 -3.5691 -0.6068
H 3.2230 0.5475 1.8606
H -1.9903 3.9037 -0.0353
C 2.4639 0.0016 2.4225
C -1.2332 3.1243 0.0211
N -1.6895 2.0366 0.8928
H -0.6851 -1.9830 1.8413
C 2.0305 -1.6115 -0.1271
H -1.3255 -0.0245 0.8214
H 2.8590 -0.9432 -0.3141
H -0.2600 -0.9939 -1.4724
C 0.4398 0.9684 1.5443
H -2.6366 -0.7734 -0.6737
H -1.6117 2.3098 1.8645
H 2.8331 -0.9902 2.6680
H 2.5573 -3.0511 -1.6378
N -0.1564 -3.2914 0.3377

Frequencies (harmonic, cm-1): 41, 46, 66, 78, 86, 90, 98, 120, 164, 191, 212, 224, 256, 300, 314, 359, 362, 407, 412, 427, 443, 468, 496, 569, 580, 596, 623, 678, 710, 728, 767, 798, 829, 844, 878, 890, 934, 949, 965, 973, 978, 998, 1005, 1011, 1041, 1052, 1057, 1078, 1082, 1133, 1144, 1150, 1161, 1163, 1180, 1214, 1215, 1226, 1260, 1266, 1285, 1315, 1323, 1352, 1358, 1362, 1374, 1380, 1409, 1428, 1450, 1462, 1469, 1476, 1493, 1494, 1510, 1512, 1512, 1529, 1531, 1617, 1637, 1722, 3025, 3041, 3046, 3050, 3080, 3095, 3104, 3105, 3124, 3124, 3130, 3140, 3164, 3167, 3180, 3199, 3213, 3530
Zero-point energy: 794.9 kJ/mol
Entropy at 298.15 K (vibrations below 60 cm^-1 counted as 60): 554.5 J/(mol K)
Rotational constants (GHz): 0.635, 0.400, 0.306

CSC(=O)CC(=O)c1ccc(Cl)cc1, C10H9ClO2S

23
CSC(=O)CC(=O)c1ccc(Cl)cc1 C10H9ClO2S
H -0.3909 1.7237 1.8858
C -1.0357 1.6166 1.0153
H -4.3061 -1.9002 -0.2937
H -2.7234 -2.2823 0.4318
C 1.3590 -0.0887 0.5671
C 0.9359 0.7774 -0.4420
O -1.5502 -0.4979 2.0409
C 1.6222 0.8035 -1.6592
C -1.7789 0.3000 1.1625
C 2.7153 -0.0190 -1.8698
H 0.8373 -0.1367 1.5120
C -3.5584 -1.5888 0.4302
Cl 4.4882 -1.9013 -1.1037
H 1.2816 1.4796 -2.4300
H -3.9943 -1.5375 1.4227
C 2.4551 -0.9191 0.3657
S -2.9983 0.0405 -0.0832
H 3.2525 -0.0056 -2.8062
O -0.5423 2.4785 -1.1417
H 2.7898 -1.5932 1.1397
C 3.1222 -0.8745 -0.8499
H -1.7510 2.4358 0.9813
C -0.2295 1.6892 -0.2756

Frequencies (harmonic, cm-1): 14, 38, 60, 86, 89, 116, 127, 174, 218, 258, 300, 316, 358, 415, 437, 467, 486, 531, 575, 599, 637, 669, 712, 744, 766, 794, 848, 862, 939, 982, 983, 994, 1002, 1030, 1039, 1093, 1120, 1129, 1195, 1206, 1276, 1310, 1320, 1334, 1357, 1432, 1468, 1469, 1479, 1530, 1616, 1640, 1722, 1744, 3067, 3077, 3143, 3169, 3169, 3204, 3206, 3218, 3219
Zero-point energy: 440.1 kJ/mol
Entropy at 298.15 K (vibrations below 60 cm^-1 counted as 60): 501.7 J/(mol K)
Rotational constants (GHz): 1.011, 0.264, 0.239